Computed tautomers (gas phase, 298.15 K, ±1.4 to 4 kJ/mol):

| tautomer A | tautomer B | ΔH (A to B) (kJ/mol) | ΔG (A to B) (kJ/mol) | B at equilibrium (%) |
| --- | --- | --- | --- | --- |
| C#CC(C)C1CNC(NC(=C)O)C1 | C#CC(C)C1CNC(NC(C)=O)C1 | -103.0 | -107.5 | >99 |
| C#CC(C)C1CNC(N=C(C)O)C1 | C#CC(C)C1CNC(NC(C)=O)C1 | -48.4 | -50.3 | >99 |
| C=CCCCC(=C)O | C=CCCCC(C)=O | -49.3 | -52.0 | >99 |
| C=CCCC=C(C)O | C=CCCCC(C)=O | -46.9 | -46.6 | >99 |
| CSC1C(O)=NC1CCl | CSC1C(=O)NC1CCl | -64.5 | -65.4 | >99 |
| CSC1=C(O)NC1CCl | CSC1C(=O)NC1CCl | -111.7 | -110.7 | >99 |
| CN(C)CN=C(O)CN(C)C | CN(C)CNC(=O)CN(C)C | -57.2 | -57.3 | >99 |
| CN(C)C=C(O)NCN(C)C | CN(C)CNC(=O)CN(C)C | -94.9 | -95.9 | >99 |
| C=C(C)C1C=C(O)OC1 | C=C(C)C1COC(=O)C1 | -98.0 | -95.2 | >99 |
| COC(O)=CC(=O)NCOC(C)=O | COC(=O)CC(=O)NCOC(C)=O | -37.9 | -41.5 | >99 |
| C=C(O)OCNC(O)=CC(=O)OC | COC(=O)CC(=O)NCOC(C)=O | -144.8 | -149.9 | >99 |
| C=C(O)OCN=C(O)CC(=O)OC | COC(=O)CC(=O)NCOC(C)=O | -169.4 | -173.7 | >99 |
| COC(O)=CC(O)=NCOC(C)=O | COC(=O)CC(=O)NCOC(C)=O | -113.2 | -117.7 | >99 |
| CC(=O)N=C1OC=CC1NC(O)=NC(N)c1ccncc1 | CC(=O)Nc1occc1NC(=O)NC(N)c1ccncc1 | -116.6 | -117.9 | >99 |
| CC(=O)N=C1OC=CC1N=C(O)NC(N)c1ccncc1 | CC(=O)Nc1occc1NC(=O)NC(N)c1ccncc1 | -115.4 | -118.6 | >99 |
| C=C(O)N=C1OC=CC1NC(O)=NC(N)c1ccncc1 | CC(=O)Nc1occc1NC(=O)NC(N)c1ccncc1 | -192.8 | -196.2 | >99 |
| CC(=O)N=C1OC=CC1NC(=O)NC(N)c1ccncc1 | CC(=O)Nc1occc1NC(=O)NC(N)c1ccncc1 | -63.7 | -63.8 | >99 |
| C=CC1CC=C(O)O1 | C=CC1CCC(=O)O1 | -103.1 | -100.2 | >99 |
| C[Si](C)(C)c1cc(C2CCC2)n[nH]1 | C[Si](C)(C)c1cc(C2CCC2)[nH]n1 | 7.7 | 8.2 | 4 |
| OCC1C=C(O)N(O)CC1 | O=C1CC(CO)CCN1O | -90.8 | -92.9 | >99 |
| OC(F)=CC1CC1 | O=C(F)CC1CC1 | -102.9 | -102.0 | >99 |
| C=CCOC(O)=NCC | C=CCOC(=O)NCC | -80.9 | -83.3 | >99 |